Calculated conformers (isolated molecules, atoms numbered as in the SMILES, hydrogens last, from a machine-learned potential, ±0.1 kcal/mol)

NS(=O)(=O)c1ncc2cnncc2n1

conformer	shape	energy above the lowest (kcal/mol)
1	H15-N1-S2-O3 48°; N1-S2-C5-N6 -179°	0.00
2	H15-N1-S2-O3 -174°; N1-S2-C5-N6 39°	0.44
3	H15-N1-S2-O3 137°; N1-S2-C5-N6 180°	1.65
4	H15-N1-S2-O3 -138°; N1-S2-C5-N6 0°	2.63

NS(=O)(=O)c1ncc[nH]1

conformer	shape	energy above the lowest (kcal/mol)
1	H10-N1-S2-O3 -48°; N1-S2-C5-N6 48°	0.00
2	H10-N1-S2-O3 129°; N1-S2-C5-N6 -179°	4.24